# Conformers (calculated, isolated molecules, atoms numbered as in the SMILES, hydrogens last, ±0.1 kcal/mol)

## NN[C@H]1CCCO[C@@H](NCc2ccoc2)CC1

conformer: shape | relative energy (kcal/mol)
1: H18-N1-N2-C3 -33°; N1-N2-C3-C4 62°; O7-C8-N9-C10 -59°; C8-N9-C10-C11 -175°; N9-C10-C11-C12 -162° | 0.00
2: H18-N1-N2-C3 -85°; N1-N2-C3-C4 173°; O7-C8-N9-C10 -66°; C8-N9-C10-C11 -63°; N9-C10-C11-C12 83° | 0.58
3: H18-N1-N2-C3 152°; N1-N2-C3-C4 -65°; O7-C8-N9-C10 -164°; C8-N9-C10-C11 -91°; N9-C10-C11-C12 -43° | 1.32
4: H18-N1-N2-C3 91°; N1-N2-C3-C4 175°; O7-C8-N9-C10 -69°; C8-N9-C10-C11 85°; N9-C10-C11-C12 -95° | 2.11
5: H18-N1-N2-C3 87°; N1-N2-C3-C4 166°; O7-C8-N9-C10 60°; C8-N9-C10-C11 -176°; N9-C10-C11-C12 -56° | 2.17

## C=CC/C=C/C=C/c1ccc(C(F)(F)F)cc1

1: C1-C2-C3-C4 118°; C2-C3-C4-C5 118°; C4-C5-C6-C7 -179°; C6-C7-C8-C9 6°; C10-C11-C12-F13 -75° | 0.00
2: C1-C2-C3-C4 -11°; C2-C3-C4-C5 117°; C4-C5-C6-C7 180°; C6-C7-C8-C9 -4°; C10-C11-C12-F13 104° | 0.18
3: C1-C2-C3-C4 9°; C2-C3-C4-C5 -116°; C4-C5-C6-C7 -178°; C6-C7-C8-C9 -169°; C10-C11-C12-F13 40° | 0.20
4: C1-C2-C3-C4 -116°; C2-C3-C4-C5 13°; C4-C5-C6-C7 -180°; C6-C7-C8-C9 -11°; C10-C11-C12-F13 121° | 0.25
5: C1-C2-C3-C4 -120°; C2-C3-C4-C5 119°; C4-C5-C6-C7 -179°; C6-C7-C8-C9 -171°; C10-C11-C12-F13 -78° | 0.54

## C=CC/C=C/C=C\c1ccc(C(F)(F)F)cc1

1: C1-C2-C3-C4 -115°; C2-C3-C4-C5 8°; C4-C5-C6-C7 -176°; C6-C7-C8-C9 40°; C10-C11-C12-F13 -16° | 0.00
2: C1-C2-C3-C4 -10°; C2-C3-C4-C5 117°; C4-C5-C6-C7 177°; C6-C7-C8-C9 -41°; C10-C11-C12-F13 -40° | 0.15
3: C1-C2-C3-C4 120°; C2-C3-C4-C5 121°; C4-C5-C6-C7 179°; C6-C7-C8-C9 -43°; C10-C11-C12-F13 -168° | 0.15
4: C1-C2-C3-C4 -119°; C2-C3-C4-C5 11°; C4-C5-C6-C7 175°; C6-C7-C8-C9 143°; C10-C11-C12-F13 -121° | 0.18
5: C1-C2-C3-C4 10°; C2-C3-C4-C5 -118°; C4-C5-C6-C7 175°; C6-C7-C8-C9 -41°; C10-C11-C12-F13 25° | 0.25

## C=CC/C=C\C=C/c1ccc(C(F)(F)F)cc1

1: C1-C2-C3-C4 11°; C2-C3-C4-C5 -94°; C4-C5-C6-C7 -174°; C6-C7-C8-C9 -142°; C10-C11-C12-F13 162° | 0.00
2: C1-C2-C3-C4 124°; C2-C3-C4-C5 -109°; C4-C5-C6-C7 -171°; C6-C7-C8-C9 38°; C10-C11-C12-F13 -103° | 0.50
3: C1-C2-C3-C4 120°; C2-C3-C4-C5 -122°; C4-C5-C6-C7 172°; C6-C7-C8-C9 142°; C10-C11-C12-F13 -153° | 0.52
4: C1-C2-C3-C4 122°; C2-C3-C4-C5 -121°; C4-C5-C6-C7 173°; C6-C7-C8-C9 142°; C10-C11-C12-F13 135° | 0.53
5: C1-C2-C3-C4 -122°; C2-C3-C4-C5 102°; C4-C5-C6-C7 -172°; C6-C7-C8-C9 -143°; C10-C11-C12-F13 30° | 0.61